Enthalpies of isomers of C8H7ClO2 (computed, gas phase, 298.15 K, ±0.5 kcal/mol):

isomer,ΔH relative to the lowest isomer listed (kcal/mol)
O=C(O)Cc1ccc(Cl)cc1,0.0
Cc1cccc(Cl)c1C(=O)O,1.7
COC(=O)c1cccc(Cl)c1,8.5
O=C(CCl)c1cccc(O)c1,16.9
Clc1ccc([C@@H]2COO2)cc1,98.8